Bond dissociation enthalpies of CC(=O)Oc1nc2ccc(C(F)(F)F)cc2[nH]1, computed (gas phase, 298.15 K, from a machine-learned potential, ±0.03 eV):

bond	radicals formed	bond dissociation enthalpy (eV)
C-F	CC(=O)Oc1nc2ccc([C](F)F)cc2[nH]1 + [F]	5.205
C-H	CC(=O)Oc1nc2ccc(C(F)(F)F)[c]c2[nH]1 + [H]	4.999
C-H	CC(=O)Oc1nc2[c]cc(C(F)(F)F)cc2[nH]1 + [H]	4.997
C-H	CC(=O)Oc1nc2c[c]c(C(F)(F)F)cc2[nH]1 + [H]	4.963
C-C	CC(=O)Oc1nc2cc[c]cc2[nH]1 + F[C](F)F	4.841
C-O	CC([O])=O + FC(F)(F)c1ccc2n[c][nH]c2c1	4.630
N-H	CC(=O)OC1=Nc2ccc(C(F)(F)F)cc2[N]1 + [H]	4.396
C-H	[CH2]C(=O)Oc1nc2ccc(C(F)(F)F)cc2[nH]1 + [H]	4.258
C-C	[CH3] + O=[C]Oc1nc2ccc(C(F)(F)F)cc2[nH]1	4.195
C-O	C[C]=O + [O]c1nc2ccc(C(F)(F)F)cc2[nH]1	3.001